Calculated bond lengths and angles (gas phase, atoms numbered as in the SMILES, hydrogens last)

C=Cc1ccc2ccc(Br)cc2n1

bond: length (Å)
- C1=C2: 1.335
- C2-C3: 1.471
- C3:C4: 1.420
- C4:C5: 1.367
- C5:C6: 1.412
- C6:C7: 1.415
- C7:C8: 1.370
- C8:C9: 1.413
- C9-Br10: 1.888
- C9:C11: 1.367
- C11:C12: 1.418
- C12:N13: 1.357
- N13:C3: 1.320
- C12:C6: 1.417

angle: value (degrees)
- C1-C2-C3: 123.8
- C2-C3-C4: 118.8
- C2-C3-N13: 118.5
- C4-C3-N13: 122.7
- C3-C4-C5: 119.5
- C4-C5-C6: 119.1
- C5-C6-C7: 123.2
- C5-C6-C12: 117.4
- C7-C6-C12: 119.4
- C6-C7-C8: 120.8
- C7-C8-C9: 119.1
- C8-C9-Br10: 118.3
- C8-C9-C11: 122.1
- Br10-C9-C11: 119.6

O=C[C@H]1CCC[C@@H](COC2CCNCC2)C1

bond: length (Å)
- O1=C2: 1.206
- C2-C3: 1.509
- C3-C4: 1.545
- C4-C5: 1.523
- C5-C6: 1.535
- C6-C7: 1.537
- C7-C8: 1.517
- C8-O9: 1.412
- O9-C10: 1.417
- C10-C11: 1.516
- C11-C12: 1.528
- C12-N13: 1.459
- N13-C14: 1.457
- C14-C15: 1.530
- C7-C16: 1.525
- C16-C3: 1.530
- C15-C10: 1.523

angle: value (degrees)
- O1-C2-C3: 125.6
- C2-C3-C4: 108.5
- C2-C3-C16: 112.4
- C4-C3-C16: 112.0
- C3-C4-C5: 109.7
- C4-C5-C6: 110.4
- C5-C6-C7: 112.1
- C6-C7-C8: 111.5
- C6-C7-C16: 110.2
- C8-C7-C16: 111.8
- C7-C8-O9: 108.8
- C8-O9-C10: 114.2
- O9-C10-C11: 107.1
- O9-C10-C15: 112.8

COc1c(Cl)c(C)cc(Cl)c1Oc1cc(Cl)c(B(O)O)cn1

bond: length (Å)
- C1-O2: 1.428
- O2-C3: 1.358
- C3:C4: 1.394
- C4-Cl5: 1.726
- C4:C6: 1.397
- C6-C7: 1.499
- C6:C8: 1.392
- C8:C9: 1.388
- C9-Cl10: 1.722
- C9:C11: 1.386
- C11-O12: 1.377
- O12-C13: 1.359
- C13:C14: 1.394
- C14:C15: 1.378
- C15-Cl16: 1.741
- C15:C17: 1.402
- C17-B18: 1.571
- B18-O19: 1.359
- B18-O20: 1.362
- C17:C21: 1.397
- C21:N22: 1.338
- C11:C3: 1.393
- N22:C13: 1.315

angle: value (degrees)
- C1-O2-C3: 113.1
- O2-C3-C4: 121.5
- O2-C3-C11: 119.5
- C4-C3-C11: 119.0
- C3-C4-Cl5: 118.3
- C3-C4-C6: 121.7
- Cl5-C4-C6: 120.0
- C4-C6-C7: 121.3
- C4-C6-C8: 118.0
- C7-C6-C8: 120.8
- C6-C8-C9: 121.0
- C8-C9-Cl10: 120.3
- C8-C9-C11: 120.2
- Cl10-C9-C11: 119.5